# Electron affinities of radicals, computed (gas phase, 298.15 K, from a machine-learned potential, ±0.02 eV)

{"radical": "[CH2]C(=O)CC(O)c1ccc(Cl)cc1", "anion": "[CH2-]C(=O)CC(O)c1ccc(Cl)cc1", "electron_affinity_ev": 2.597}
{"radical": "CC(=O)[CH]C(O)c1ccc(Cl)cc1", "anion": "CC(=O)[CH-]C(O)c1ccc(Cl)cc1", "electron_affinity_ev": 2.549}
{"radical": "CC(=O)CC([O])c1ccc(Cl)cc1", "anion": "CC(=O)CC([O-])c1ccc(Cl)cc1", "electron_affinity_ev": 2.917}
{"radical": "[CH2]C(=O)CC(O)c1ccc([N+](=O)[O-])cc1", "anion": "[CH2-]C(=O)CC(O)c1ccc([N+](=O)[O-])cc1", "electron_affinity_ev": 2.812}
{"radical": "CC(=O)[CH]C(O)c1ccc([N+](=O)[O-])cc1", "anion": "CC(=O)[CH-]C(O)c1ccc([N+](=O)[O-])cc1", "electron_affinity_ev": 2.794}
{"radical": "CC(=O)CC([O])c1ccc([N+](=O)[O-])cc1", "anion": "CC(=O)CC([O-])c1ccc([N+](=O)[O-])cc1", "electron_affinity_ev": 3.170}
{"radical": "[CH2]C(=O)CC(O)c1ccco1", "anion": "[CH2-]C(=O)CC(O)c1ccco1", "electron_affinity_ev": 2.497}
{"radical": "CC(=O)[CH]C(O)c1ccco1", "anion": "CC(=O)[CH-]C(O)c1ccco1", "electron_affinity_ev": 2.393}
{"radical": "CC(=O)CC([O])c1ccco1", "anion": "CC(=O)CC([O-])c1ccco1", "electron_affinity_ev": 2.773}